A relaxed molecule, computed positions (bohr). Atoms in the order of the SMILES, hydrogens last

13
C4H4ClF3O
F 3.265 -4.181 0.399
C 1.090 -3.975 -0.850
F -0.567 -5.483 0.303
F 1.418 -4.777 -3.180
O 0.271 -1.563 -0.959
C -0.170 -0.412 1.351
C -0.793 2.015 1.452
C -1.026 3.681 -0.795
Cl 1.112 6.298 -0.534
H 0.000 -1.612 2.989
H -1.132 2.820 3.295
H -0.564 2.695 -2.529
H -2.903 4.500 -0.943

Bonds of each atom but hydrogen, with their lengths:
F1: C2 2.517
C2: F1 2.517, F3 2.520, F4 2.486, O5 2.550
F3: C2 2.520
F4: C2 2.486
O5: C2 2.550, C6 2.618
C6: O5 2.618, C7 2.508, H10 2.038
C7: C6 2.508, C8 2.807, H11 2.040
C8: C7 2.807, Cl9 3.389, H12 2.048, H13 2.053
Cl9: C8 3.389

Double bond: C6=C7

SMILES: FC(F)(F)O/C=C\CCl